Computed positions (pm), a relaxed molecule. Atoms in the order of the SMILES, hydrogens last

# N#Cc1ccc(C[SiH2]Cc2ccccc2)cc1

atom x y z
N1 384.0 -338.0 4.3
C2 277.6 -294.5 18.9
C3 146.4 -239.7 36.6
C4 40.5 -284.5 -42.4
C5 -85.3 -228.5 -26.8
C6 -108.2 -127.7 67.2
C7 -243.0 -62.7 78.1
Si8 -278.6 56.1 -63.9
C9 -173.7 211.7 -59.0
C10 -25.2 189.2 -47.7
C11 46.9 242.4 59.2
C12 183.8 220.8 71.1
C13 251.0 145.0 -24.0
C14 180.3 91.5 -131.3
C15 43.7 113.7 -143.1
C16 -1.6 -85.6 147.0
C17 124.8 -140.3 132.1
H18 57.5 -362.1 -115.7
H19 -166.8 -262.9 -89.1
H20 -252.5 -9.3 172.8
H21 -321.8 -138.5 76.2
H22 -420.9 96.1 -57.8
H23 -255.6 -16.6 -190.7
H24 -208.1 273.4 24.3
H25 -196.7 268.0 -150.0
H26 -4.8 301.9 133.5
H27 237.8 263.4 154.5
H28 357.3 127.6 -14.9
H29 231.6 32.2 -205.7
H30 -10.3 71.3 -226.8
H31 -17.5 -7.6 220.2
H32 207.1 -105.6 192.9

Bonds of each atom but hydrogen, with their lengths:
N1: C2 115.9
C2: N1 115.9, C3 143.3
C3: C2 143.3, C4 139.5, C17 139.5
C4: C3 139.5, C5 138.6, H18 108.1
C5: C4 138.6, C6 139.7, H19 108.2
C6: C5 139.7, C7 150.0, C16 139.7
C7: C6 150.0, Si8 188.5, H20 109.1, H21 109.4
Si8: C7 188.5, C9 187.7, H22 147.9, H23 148.0
C9: Si8 187.7, C10 150.6, H24 109.2, H25 109.5
C10: C9 150.6, C11 139.5, C15 139.8
C11: C10 139.5, C12 139.1, H26 108.3
C12: C11 139.1, C13 138.9, H27 108.1
C13: C12 138.9, C14 139.2, H28 108.1
C14: C13 139.2, C15 138.9, H29 108.1
C15: C10 139.8, C14 138.9, H30 108.3
C16: C6 139.7, C17 138.5, H31 108.1
C17: C3 139.5, C16 138.5, H32 108.0